Relaxed molecules: calculated positions (Å); atoms in the order of the SMILES, hydrogens last

C=CC[C@](N)(O)c1ccccc1

{"atoms": ["C", "C", "C", "C", "N", "O", "C", "C", "C", "C", "C", "C", "H", "H", "H", "H", "H", "H", "H", "H", "H", "H", "H", "H", "H"],
 "positions": [[2.535, -0.467, 2.217], [1.897, 0.069, 1.176], [0.785, 1.06, 1.302], [-0.587, 0.443, 0.982], [-1.593, 1.454, 1.18], [-0.826, -0.638, 1.879], [-0.648, -0.021, -0.467], [-0.604, 0.928, -1.492], [-0.631, 0.531, -2.823], [-0.703, -0.821, -3.148], [-0.753, -1.768, -2.133], [-0.725, -1.369, -0.798], [3.321, -1.197, 2.084], [2.297, -0.17, 3.231], [2.158, -0.247, 0.172], [0.742, 1.447, 2.323], [0.941, 1.901, 0.627], [-2.5, 1.075, 0.94], [-1.62, 1.701, 2.162], [0.004, -1.111, 2.003], [-0.567, 1.978, -1.238], [-0.6, 1.275, -3.606], [-0.726, -1.131, -4.183], [-0.817, -2.819, -2.375], [-0.781, -2.107, -0.012]]}

Double bond: C1=C2
Aromatic bonds: C7:C8, C7:C12, C8:C9, C9:C10, C10:C11, C11:C12

COC(=O)[C@H](O)C(=O)CS

{"atoms": ["C", "O", "C", "O", "C", "O", "C", "O", "C", "S", "H", "H", "H", "H", "H", "H", "H", "H"],
 "positions": [[-1.556, -2.177, 0.815], [-0.697, -1.452, -0.079], [0.372, -0.925, 0.495], [0.674, -1.044, 1.657], [1.257, -0.161, -0.48], [2.286, 0.462, 0.232], [0.459, 0.853, -1.31], [-0.032, 0.529, -2.364], [0.301, 2.237, -0.738], [-0.861, 2.164, 0.656], [-2.362, -2.554, 0.197], [-1.009, -2.993, 1.28], [-1.935, -1.51, 1.584], [1.648, -0.886, -1.198], [2.198, 0.158, 1.146], [1.238, 2.59, -0.316], [-0.058, 2.913, -1.507], [-1.922, 1.796, -0.073]]}

Double bonds: C3=O4, C7=O8

C5 [C@H]: H14, O6, C7 anticlockwise seen from C3

COCC[C@H](Cl)c1ccccc1

{"atoms": ["C", "O", "C", "C", "C", "Cl", "C", "C", "C", "C", "C", "C", "H", "H", "H", "H", "H", "H", "H", "H", "H", "H", "H", "H", "H"],
 "positions": [[-0.176, -2.724, 1.747], [-0.46, -1.357, 1.933], [-1.399, -0.89, 0.986], [-1.577, 0.6, 1.185], [-0.254, 1.346, 1.05], [-0.559, 3.098, 1.337], [0.405, 1.13, -0.282], [-0.144, 1.645, -1.456], [0.44, 1.367, -2.685], [1.578, 0.568, -2.755], [2.13, 0.053, -1.589], [1.545, 0.334, -0.358], [0.261, -2.902, 0.759], [0.536, -3.015, 2.513], [-1.079, -3.332, 1.846], [-1.041, -1.103, -0.028], [-2.358, -1.404, 1.12], [-2.281, 0.977, 0.441], [-1.994, 0.795, 2.172], [0.419, 1.037, 1.844], [-1.019, 2.28, -1.402], [0.011, 1.778, -3.588], [2.032, 0.355, -3.712], [3.016, -0.565, -1.634], [1.97, -0.071, 0.552]]}

Aromatic bonds: C7:C8, C7:C12, C8:C9, C9:C10, C10:C11, C11:C12

C5 [C@H]: H20, Cl6, C7 anticlockwise seen from C4

N#CN[C@H](C(=O)O)c1ccco1

{"atoms": ["N", "C", "N", "C", "C", "O", "O", "C", "C", "C", "C", "O", "H", "H", "H", "H", "H", "H"],
 "positions": [[-2.935, 1.767, -0.666], [-1.852, 1.574, -1.036], [-0.581, 1.411, -1.428], [0.381, 0.985, -0.414], [1.653, 0.622, -1.163], [1.704, 0.408, -2.342], [2.7, 0.551, -0.335], [-0.071, -0.158, 0.427], [-0.382, -0.266, 1.741], [-0.81, -1.618, 1.936], [-0.727, -2.216, 0.724], [-0.275, -1.34, -0.215], [-0.453, 0.942, -2.315], [0.601, 1.818, 0.254], [3.462, 0.284, -0.865], [-0.323, 0.52, 2.474], [-1.145, -2.074, 2.85], [-0.946, -3.206, 0.372]]}

Double bond: C5=O6
Triple bond: N1#C2
Aromatic bonds: C8:C9, C8:O12, C9:C10, C10:C11, C11:O12

C4 [C@H]: H14, C5, C8 anticlockwise seen from N3

CS(=O)(=O)CO[SiH2]F

{"atoms": ["C", "S", "O", "O", "C", "O", "Si", "F", "H", "H", "H", "H", "H", "H", "H"],
 "positions": [[0.717, 0.792, 1.811], [-0.776, 0.374, 0.972], [-0.987, 1.347, -0.066], [-1.798, 0.094, 1.935], [-0.383, -1.154, 0.12], [0.564, -0.923, -0.869], [0.273, -0.078, -2.253], [1.018, -0.899, -3.383], [0.914, 0.05, 2.579], [1.522, 0.841, 1.082], [0.544, 1.768, 2.257], [-1.348, -1.495, -0.264], [-0.003, -1.87, 0.845], [-1.161, -0.086, -2.551], [0.904, 1.238, -2.214]]}

Double bonds: S2=O3, S2=O4

CP(C)[C@H]1C(=O)OC[C@H]1[C@@H]1CO1

{"atoms": ["C", "P", "C", "C", "C", "O", "O", "C", "C", "C", "C", "O", "H", "H", "H", "H", "H", "H", "H", "H", "H", "H", "H", "H", "H"],
 "positions": [[-1.006, 1.325, 1.73], [-0.257, -0.339, 1.53], [0.951, -0.265, 2.904], [0.876, 0.044, 0.085], [2.002, -0.97, 0.048], [3.0, -0.99, 0.706], [1.73, -1.925, -0.877], [0.476, -1.654, -1.514], [0.216, -0.167, -1.286], [-1.234, 0.182, -1.416], [-1.777, 0.691, -2.675], [-1.532, 1.57, -1.572], [-1.638, 1.575, 0.879], [-1.625, 1.315, 2.626], [-0.238, 2.092, 1.837], [1.587, -1.147, 2.906], [1.583, 0.622, 2.846], [0.386, -0.242, 3.836], [1.297, 1.04, 0.217], [-0.295, -2.269, -1.044], [0.571, -1.924, -2.562], [0.771, 0.413, -2.028], [-1.912, -0.342, -0.748], [-1.111, 0.826, -3.518], [-2.821, 0.537, -2.909]]}

Double bond: C5=O6